# Isomers of C26H16 made of 6 fused benzene rings (±0.3 kcal/mol), calculated

| SMILES | pairs of crowded hydrogens | thickness (Å) | energy above the best (kcal/mol) |
| --- | --- | --- | --- |
| c1ccc2c(c1)ccc1cc3cc4ccc5ccccc5c4cc3cc12 | 2 | 0.0 | 5.1 |
| c1ccc2cc3c(ccc4c5cc6ccccc6cc5ccc34)cc2c1 | 2 | 0.0 | 7.3 |
| c1ccc2cc3c(ccc4c5ccccc5c5ccccc5c34)cc2c1 | 3 | 2.3 | 9.5 |
| c1ccc2cc3cc4cc5cc6ccccc6cc5cc4cc3cc2c1 | 0 | 0.0 | 25.5 |
| c1ccc2cc3c(ccc4ccc5cc6ccccc6cc5c43)cc2c1 | 1 | 1.9 | 12.4 |
| c1ccc2c(c1)ccc1c2c2ccccc2c2ccc3ccccc3c21 | 3 | 2.6 | 12.4 |
| c1ccc2c(c1)ccc1cc3ccc4c5ccccc5ccc4c3cc12 | 3 | 0.0 | 1.4 |
| c1ccc2cc3c(cc2c1)c1ccccc1c1c2ccccc2ccc31 | 3 | 2.2 | 8.4 |

# Isomers of C28H16 made of 7 fused benzene rings (machine-learned potential, ±1.3 kJ/mol)

| SMILES | pairs of crowded hydrogens | thickness (Å) | energy above the best (kJ/mol) |
| --- | --- | --- | --- |
| c1ccc2cc3c(cc2c1)cc1cccc2c4cccc5cccc(c54)c3c12 | 2 | 2.6 | 93 |
| c1ccc2cc3c(cc2c1)cc1ccc2c4ccccc4cc4ccc3c1c42 | 2 | 0.0 | 44 |
| c1ccc2c(c1)cc1c3cc4cccc5cccc(c3cc3cccc2c31)c54 | 3 | 0.0 | 69 |
| c1ccc2cc3c(ccc4c3cc3ccc5cccc6ccc4c3c56)cc2c1 | 2 | 0.0 | 19 |
| c1ccc2c(c1)ccc1cc3cc4ccc5cccc6ccc(c3cc12)c4c56 | 2 | 0.0 | 17 |
| c1ccc2c(c1)cc1cccc3c1c2c1cccc2cc4ccccc4c3c21 | 2 | 2.8 | 103 |
| c1ccc2c(c1)ccc1ccc3c(cc4ccc5cccc6ccc3c4c56)c12 | 2 | 2.0 | 31 |
| c1ccc2c(c1)ccc1cc3c4cccc5cccc(c6cccc(c12)c63)c54 | 3 | 1.9 | 49 |
| c1ccc2c(c1)cc1cc3c(cc4cccc5cccc3c54)c3cccc2c13 | 3 | 0.0 | 64 |
| c1ccc2c(c1)ccc1c2cc2ccc3cc4ccccc4c4ccc1c2c34 | 3 | 0.0 | 11 |
| c1ccc2c(c1)cc1ccc3cc4ccc5ccccc5c4c4ccc2c1c34 | 2 | 1.7 | 34 |
| c1ccc2c(c1)cc1c3ccccc3c3c4ccccc4cc4ccc2c1c43 | 3 | 2.0 | 44 |

# Isomers of C30H18 made of 7 fused benzene rings (±0.013 eV)

SMILES,pairs of crowded hydrogens,thickness (Å),energy above the best (eV)
c1ccc2c(c1)ccc1cc3c(cc12)c1ccccc1c1ccc2ccccc2c13,4,2.2,0.28
c1ccc2c(c1)ccc1cc3c4ccccc4c4ccc5ccccc5c4c3cc12,5,2.7,0.27
c1ccc2cc3c(ccc4cc5c(ccc6cc7ccccc7cc65)cc43)cc2c1,2,0.0,0.27
c1ccc2cc3c(ccc4cc5ccc6c7ccccc7ccc6c5cc43)cc2c1,3,0.0,0.19
c1ccc2cc3c(cc2c1)c1ccccc1c1c2ccc4ccccc4c2ccc31,4,2.3,0.36
c1ccc2cc3cc4c(ccc5cc6ccc7ccccc7c6cc54)cc3cc2c1,2,0.0,0.39
c1ccc2c(c1)ccc1cc3cc4c(ccc5c6ccccc6ccc45)cc3cc12,3,0.0,0.29
c1ccc2cc3c(ccc4c5cc6c(ccc7ccccc76)cc5ccc34)cc2c1,3,0.0,0.24
c1ccc2c(c1)ccc1c2ccc2c1ccc1c2ccc2ccc3ccccc3c21,4,1.8,0.26
c1ccc2cc3cc4cc5c(ccc6c7ccccc7ccc56)cc4cc3cc2c1,2,0.0,0.71
c1ccc2c(c1)ccc1c3cc4ccc5ccc6ccccc6c5c4cc3ccc21,3,1.9,0.33
c1ccc2cc3c(ccc4cc5c(ccc6c7ccccc7ccc56)cc43)cc2c1,3,0.0,0.18
c1ccc2c(c1)ccc1c3cc4c(ccc5c6ccccc6ccc45)cc3ccc21,4,0.0,0.11
c1ccc2cc3c(ccc4c3ccc3ccc5cc6ccccc6cc5c34)cc2c1,2,2.2,0.54
c1ccc2c(c1)ccc1c2ccc2c3c4ccccc4ccc3c3ccccc3c12,4,2.6,0.55
c1ccc2c(c1)ccc1cc3cc4cc5c(ccc6ccccc65)cc4cc3cc12,2,0.0,0.51
c1ccc2c(c1)ccc1c2c2ccccc2c2c3ccccc3c3ccccc3c12,4,4.0,0.65
c1ccc2c(c1)ccc1c2c2ccc3ccccc3c2c2ccc3ccccc3c12,3,2.2,0.81
c1ccc2c(c1)ccc1c3cc4c(ccc5ccc6ccccc6c54)cc3ccc21,4,2.0,0.33
c1ccc2cc3cc4c(ccc5ccc6cc7ccccc7cc6c54)cc3cc2c1,1,2.0,0.80

# Isomers of C30H18 made of 7 fused benzene rings (±0.3 kcal/mol)

| SMILES | pairs of crowded hydrogens | thickness (Å) | energy above the best (kcal/mol) |
| --- | --- | --- | --- |
| c1ccc2cc3cc4cc5c(ccc6cc7ccccc7cc65)cc4cc3cc2c1 | 1 | 0.0 | 16.9 |
| c1ccc2cc3cc4cc5c(ccc6ccc7ccccc7c65)cc4cc3cc2c1 | 1 | 1.9 | 21.5 |
| c1ccc2cc3c(ccc4cc5c(ccc6ccc7ccccc7c65)cc43)cc2c1 | 2 | 1.8 | 9.5 |
| c1ccc2c(c1)ccc1c3cc4ccc5c6ccccc6ccc5c4cc3ccc21 | 4 | 0.0 | 2.3 |
| c1ccc2c(c1)ccc1c2ccc2c1ccc1ccc3c4ccccc4ccc3c12 | 4 | 1.9 | 6.2 |
| c1ccc2cc3c(ccc4c5cc6ccccc6cc5c5ccccc5c34)cc2c1 | 3 | 2.6 | 12.5 |
| c1ccc2cc3c(cc2c1)c1ccc2ccccc2c1c1ccc2ccccc2c31 | 3 | 3.2 | 15.3 |
| c1ccc2cc3cc4c(cc3cc2c1)c1ccccc1c1ccc2ccccc2c14 | 3 | 2.4 | 13.8 |